Reaction energies, calculated (gas phase, 298.15 K, ±0.017 to 0.03 eV):

| reaction | ΔH (eV) | ΔG (eV) |
| --- | --- | --- |
| C=CC=NCC + Cl -> CCN=CCCCl | -0.529 | -0.087 |
| C=CC=NCC + BrBr -> CCN=CC(Br)CBr | -1.090 | -0.610 |
| C=CC=NCC + ClCl -> C=CC=NC(C)Cl + Cl | -1.448 | -1.413 |
| C=CC=NCC + C=CC=C -> CCN=CC1CC=CCC1 | -1.593 | -0.962 |
| C=CC=NCC + ClCl -> C=CC=NCCCl + Cl | -1.238 | -1.208 |
| C=CC=NCC + [H][H] -> C=CCNCC | -0.716 | -0.349 |
| C=CC=NCC + C -> C=C + CC=NCC | 0.322 | 0.276 |
| C=CC=NCC + O -> CCN=CCCO | -0.378 | 0.118 |
| C=CC=NCC=C + Cl -> C=CCN=CC(C)Cl | -0.578 | -0.118 |
| C=CC=NCC=C + Br -> C=CC=NCC(C)Br | -0.899 | -0.420 |
| C=CC=NCC=C + [H][H] -> C=CCNCC=C | -0.744 | -0.381 |
| C=CC=NCC=C + BrBr -> C=CCN=CC(Br)CBr | -1.085 | -0.596 |
| C=CC=NCC=C + C=CC=C -> C=CC=NCC1CC=CCC1 | -1.766 | -1.120 |
| C=CC=NCC=C + C -> C=CC + C=CC=NC | 0.128 | 0.049 |
| C=CC=NCC=C + O -> C=CCN=CCCO | -0.385 | 0.123 |
| C=CC=NCC=C + BrBr -> C=CC=NCC(Br)CBr | -1.348 | -0.837 |
| C=CC=NCO + C -> C=C + CC=NCO | 0.312 | 0.266 |
| C=CC=NCO + Cl -> OCN=CCCCl | -0.521 | -0.077 |
| C=CC=NCO + C=CC=C -> OCN=CC1CC=CCC1 | -1.600 | -0.968 |
| C=CC=NCO + Cl -> CC(Cl)C=NCO | -0.568 | -0.117 |
| C=CC=NCO + Br -> OCN=CCCBr | -0.612 | -0.169 |
| C=CC=NCO + Br -> CC(Br)C=NCO | -0.667 | -0.209 |
| C=CC=NCO + O -> OCCC=NCO | -0.360 | 0.134 |
| C=CC=NCO + C -> C=CC + C=NCO | 0.464 | 0.382 |
| C=CC=NCc1ccccc1 + O[N+](=O)[O-] -> C=CC=NCc1cccc([N+](=O)[O-])c1 + O | -1.349 | -1.279 |
| C=CC=NCc1ccccc1 + C=CC=C -> C1=CCC(C=NCc2ccccc2)CC1 | -1.589 | -0.951 |
| C=CC=NCc1ccccc1 + [H][H] -> CCC=NCc1ccccc1 | -1.204 | -0.842 |
| C=CC=NCc1ccccc1 + Br -> CC(Br)C=NCc1ccccc1 | -0.676 | -0.203 |
| C=CC=NCc1ccccc1 + O -> OCCC=NCc1ccccc1 | -0.384 | 0.121 |
| C=CC=NCc1ccccc1 + ClCl -> C=CC=NCc1ccc(Cl)cc1 + Cl | -1.283 | -1.257 |
| C=CC=NCc1ccccc1 + O -> CC(O)C=NCc1ccccc1 | -0.477 | 0.013 |
| C=CC=NCc1ccccc1 + Cl -> ClCCC=NCc1ccccc1 | -0.530 | -0.078 |
| C=CC=NCl + C -> C=CC + C=NCl | 0.450 | 0.365 |
| C=CC=NCl + Br -> CC(Br)C=NCl | -0.634 | -0.188 |
| C=CC=NCl + [H][H] -> C=CCNCl | -0.631 | -0.271 |
| C=CC=NCl + Cl -> CC(Cl)C=NCl | -0.493 | -0.040 |
| C=CC=NCl + C=CC=C -> ClN=CC1CC=CCC1 | -1.612 | -1.000 |
| C=CC=NCl + O -> OCCC=NCl | -0.224 | 0.242 |
| C=CC=NCl + [H][H] -> CCC=NCl | -1.208 | -0.852 |
| C=CC=NCl + C -> C=C + CC=NCl | 0.318 | 0.261 |
| C=CC=NF + C -> C=CC + C=NF | 0.397 | 0.313 |
| C=CC=NF + O -> OCCC=NF | -0.326 | 0.162 |
| C=CC=NF + [H][H] -> C=CCNF | -0.526 | -0.168 |
| C=CC=NF + O -> CC(O)C=NF | -0.376 | 0.091 |
| C=CC=NF + Br -> FN=CCCBr | -0.594 | -0.154 |
| C=CC=NF + Cl -> CC(Cl)C=NF | -0.532 | -0.086 |
| C=CC=NF + BrBr -> FN=CC(Br)CBr | -0.995 | -0.532 |
| C=CC=NF + [H][H] -> CCC=NF | -1.229 | -0.870 |
| C=CC=NOC(F)(F)F + [H][H] -> C=CCNOC(F)(F)F | -0.573 | -0.210 |
| C=CC=NOC(F)(F)F + Br -> CC(Br)C=NOC(F)(F)F | -0.621 | -0.156 |
| C=CC=NOC(F)(F)F + C -> C=C + CC=NOC(F)(F)F | 0.293 | 0.242 |
| C=CC=NOC(F)(F)F + C -> C=CC + C=NOC(F)(F)F | 0.428 | 0.341 |
| C=CC=NOC(F)(F)F + O -> OCCC=NOC(F)(F)F | -0.316 | 0.181 |
| C=CC=NOC(F)(F)F + [H][H] -> CCC=NOC(F)(F)F | -1.219 | -0.852 |
| C=CC=NOC(F)(F)F + C=CC=C -> FC(F)(F)ON=CC1CC=CCC1 | -1.615 | -0.983 |
| C=CC=NOC(F)(F)F + Cl -> FC(F)(F)ON=CCCCl | -0.491 | -0.045 |
| C=CC=NOc1ccccc1 + Cl -> ClCCC=NOc1ccccc1 | -0.484 | -0.029 |
| C=CC=NOc1ccccc1 + O -> CC(O)C=NOc1ccccc1 | -0.359 | 0.132 |
| C=CC=NOc1ccccc1 + [H][H] -> CCC=NOc1ccccc1 | -1.189 | -0.818 |
| C=CC=NOc1ccccc1 + C -> C=C + CC=NOc1ccccc1 | 0.322 | 0.267 |
| C=CC=NOc1ccccc1 + ClCl -> C=CC=NOc1ccc(Cl)cc1 + Cl | -1.262 | -1.237 |
| C=CC=NOc1ccccc1 + ClCl -> C=CC=NOc1cccc(Cl)c1 + Cl | -1.280 | -1.259 |
| C=CC=NOc1ccccc1 + BrBr -> BrCC(Br)C=NOc1ccccc1 | -1.028 | -0.522 |
| C=CC=NOc1ccccc1 + O -> OCCC=NOc1ccccc1 | -0.235 | 0.241 |